Bond lengths and angles of C#CC=C=Cc1ccc(N)cc1, calculated (isolated molecules, atoms numbered as in the SMILES, hydrogens last)

bond: length (Å)
C1#C2: 1.207
C2-C3: 1.428
C3=C4: 1.315
C4=C5: 1.311
C5-C6: 1.469
C6:C7: 1.394
C7:C8: 1.388
C8:C9: 1.394
C9-N10: 1.395
C9:C11: 1.399
C11:C12: 1.383
C12:C6: 1.398

angle: value (degrees)
C1-C2-C3: 178.3
C2-C3-C4: 123.1
C3-C4-C5: 178.9
C4-C5-C6: 125.3
C5-C6-C7: 119.8
C5-C6-C12: 122.2
C7-C6-C12: 118.1
C6-C7-C8: 121.3
C7-C8-C9: 120.4
C8-C9-N10: 120.9
C8-C9-C11: 118.6
N10-C9-C11: 120.4
C9-C11-C12: 120.7
C11-C12-C6: 121.0